## Computed conformers (isolated molecules, atoms numbered as in the SMILES, hydrogens last, ±0.1 kcal/mol)

### COC(=O)/C=C/c1ccc([C@@](C)(F)[C@@H]2COCC[C@@H]2[N+](=O)[O-])cc1

| conformer | shape | energy above the lowest (kcal/mol) |
| --- | --- | --- |
| 1 | C1-O2-C3-O4 0°; O2-C3-C5-C6 -180°; C5-C6-C7-C8 178°; C9-C10-C11-C12 -118°; C10-C11-C14-C15 -56°; C11 on C14 equatorial; N20 on C19 axial | 0.00 |
| 2 | C1-O2-C3-O4 0°; O2-C3-C5-C6 0°; C5-C6-C7-C8 172°; C9-C10-C11-C12 -157°; C10-C11-C14-C15 -174°; C11 on C14 equatorial; N20 on C19 axial | 0.70 |
| 3 | C1-O2-C3-O4 1°; O2-C3-C5-C6 3°; C5-C6-C7-C8 10°; C9-C10-C11-C12 -127°; C10-C11-C14-C15 64°; C11 on C14 equatorial; N20 on C19 axial | 1.48 |
| 4 | C1-O2-C3-O4 0°; O2-C3-C5-C6 -179°; C5-C6-C7-C8 11°; C9-C10-C11-C12 21°; C10-C11-C14-C15 -161°; C11 on C14 axial; N20 on C19 equatorial | 2.26 |

### COC(=O)/C=C/c1ccc([C@@](C)(F)[C@H]2COCC[C@@H]2[N+](=O)[O-])cc1

| conformer | shape | energy above the lowest (kcal/mol) |
| --- | --- | --- |
| 1 | C1-O2-C3-O4 0°; O2-C3-C5-C6 179°; C5-C6-C7-C8 0°; C9-C10-C11-C12 -120°; C10-C11-C14-C15 175°; C11 on C14 equatorial; N20 on C19 equatorial | 0.00 |
| 2 | C1-O2-C3-O4 0°; O2-C3-C5-C6 180°; C5-C6-C7-C8 176°; C9-C10-C11-C12 24°; C10-C11-C14-C15 57°; C11 on C14 equatorial; N20 on C19 equatorial | 0.67 |
| 3 | C1-O2-C3-O4 0°; O2-C3-C5-C6 0°; C5-C6-C7-C8 -175°; C9-C10-C11-C12 64°; C10-C11-C14-C15 177°; C11 on C14 equatorial; N20 on C19 equatorial | 0.70 |
| 4 | C1-O2-C3-O4 0°; O2-C3-C5-C6 -179°; C5-C6-C7-C8 2°; C9-C10-C11-C12 -114°; C10-C11-C14-C15 176°; C11 on C14 axial; N20 on C19 axial | 1.64 |
| 5 | C1-O2-C3-O4 0°; O2-C3-C5-C6 0°; C5-C6-C7-C8 11°; C9-C10-C11-C12 -112°; C10-C11-C14-C15 176°; C11 on C14 axial; N20 on C19 axial | 2.35 |

### COC(=O)/C=C\c1ccc([C@@](C)(F)[C@@H]2COCC[C@@H]2[N+](=O)[O-])cc1

| conformer | shape | energy above the lowest (kcal/mol) |
| --- | --- | --- |
| 1 | C1-O2-C3-O4 0°; O2-C3-C5-C6 -176°; C5-C6-C7-C8 -4°; C9-C10-C11-C12 63°; C10-C11-C14-C15 -57°; C11 on C14 equatorial; N20 on C19 axial | 0.00 |
| 2 | C1-O2-C3-O4 -1°; O2-C3-C5-C6 -173°; C5-C6-C7-C8 42°; C9-C10-C11-C12 39°; C10-C11-C14-C15 -168°; C11 on C14 equatorial; N20 on C19 axial | 0.45 |
| 3 | C1-O2-C3-O4 0°; O2-C3-C5-C6 180°; C5-C6-C7-C8 -30°; C9-C10-C11-C12 25°; C10-C11-C14-C15 -174°; C11 on C14 equatorial; N20 on C19 axial | 0.51 |
| 4 | C1-O2-C3-O4 0°; O2-C3-C5-C6 -179°; C5-C6-C7-C8 149°; C9-C10-C11-C12 60°; C10-C11-C14-C15 -57°; C11 on C14 equatorial; N20 on C19 axial | 0.55 |
| 5 | C1-O2-C3-O4 4°; O2-C3-C5-C6 49°; C5-C6-C7-C8 40°; C9-C10-C11-C12 65°; C10-C11-C14-C15 -56°; C11 on C14 equatorial; N20 on C19 axial | 0.94 |

### COC(=O)/C=C\c1nc(O)nnc1S(N)(=O)=O

| conformer | shape | energy above the lowest (kcal/mol) |
| --- | --- | --- |
| 1 | C1-O2-C3-O4 -4°; O2-C3-C5-C6 -165°; C5-C6-C7-N8 -107°; N8-C9-O10-H23 179°; N12-C13-S14-N15 -6° | 0.00 |
| 2 | C1-O2-C3-O4 4°; O2-C3-C5-C6 164°; C5-C6-C7-N8 106°; N8-C9-O10-H23 -2°; N12-C13-S14-N15 7° | 0.68 |
| 3 | C1-O2-C3-O4 -8°; O2-C3-C5-C6 -15°; C5-C6-C7-N8 107°; N8-C9-O10-H23 -180°; N12-C13-S14-N15 13° | 1.39 |

### COC(=O)/C=C/c1ncccc1C(=O)OCO

| conformer | shape | energy above the lowest (kcal/mol) |
| --- | --- | --- |
| 1 | C1-O2-C3-O4 0°; O2-C3-C5-C6 -180°; C5-C6-C7-N8 -3°; C11-C12-C13-O14 152°; C12-C13-O15-C16 179°; hydrogen bond O17-H···O14 2.23 Å | 0.00 |
| 2 | C1-O2-C3-O4 -1°; O2-C3-C5-C6 -179°; C5-C6-C7-N8 -4°; C11-C12-C13-O14 154°; C12-C13-O15-C16 176°; hydrogen bond O17-H···O14 2.22 Å | 0.12 |
| 3 | C1-O2-C3-O4 0°; O2-C3-C5-C6 -179°; C5-C6-C7-N8 -5°; C11-C12-C13-O14 -28°; C12-C13-O15-C16 180°; hydrogen bond O17-H···O14 2.20 Å | 0.28 |
| 4 | C1-O2-C3-O4 0°; O2-C3-C5-C6 0°; C5-C6-C7-N8 5°; C11-C12-C13-O14 -153°; C12-C13-O15-C16 -178°; hydrogen bond O17-H···O14 2.23 Å | 0.44 |
| 5 | C1-O2-C3-O4 0°; O2-C3-C5-C6 179°; C5-C6-C7-N8 9°; C11-C12-C13-O14 24°; C12-C13-O15-C16 178°; hydrogen bond O17-H···O14 2.20 Å | 0.52 |

### COC(=O)/C=C\c1ncccc1C(=O)OCO

| conformer | shape | energy above the lowest (kcal/mol) |
| --- | --- | --- |
| 1 | C1-O2-C3-O4 0°; O2-C3-C5-C6 -179°; C5-C6-C7-N8 132°; C11-C12-C13-O14 147°; C12-C13-O15-C16 -162°; hydrogen bond O17-H···O4 1.95 Å | 0.00 |
| 2 | C1-O2-C3-O4 7°; O2-C3-C5-C6 50°; C5-C6-C7-N8 37°; C11-C12-C13-O14 -169°; C12-C13-O15-C16 180°; hydrogen bond O17-H···O14 2.22 Å | 0.18 |
| 3 | C1-O2-C3-O4 6°; O2-C3-C5-C6 42°; C5-C6-C7-N8 46°; C11-C12-C13-O14 -176°; C12-C13-O15-C16 180°; hydrogen bond O17-H···O14 2.22 Å | 0.25 |
| 4 | C1-O2-C3-O4 7°; O2-C3-C5-C6 46°; C5-C6-C7-N8 43°; C11-C12-C13-O14 175°; C12-C13-O15-C16 -178°; hydrogen bond O17-H···O14 2.23 Å | 0.25 |
| 5 | C1-O2-C3-O4 -1°; O2-C3-C5-C6 -168°; C5-C6-C7-N8 72°; C11-C12-C13-O14 -10°; C12-C13-O15-C16 178°; hydrogen bond O17-H···O14 2.20 Å | 0.33 |